Reaction thermochemistry, computed (gas phase, 298.15 K, from a machine-learned potential, ±0.03 eV):

reaction: type | reaction enthalpy (eV)
OOCc1ccc(F)cc1 + [H][H] → OCc1ccc(F)cc1 + O: reduction of the hydroperoxide with hydrogen | -3.219
OCc1nccc(Cc2ccccc2)n1 + ClCl → OCc1nccc(C(Cl)c2ccccc2)n1 + Cl: chlorination of a saturated carbon | -1.161
CC#CC(CC=O)CS(C)(=O)=O + [H][H] → CC=CC(CC=O)CS(C)(=O)=O: hydrogenation of the C#C bond to C=C | -1.708
CSCCN + ClCl → NCCSCCl + Cl: chlorination of a saturated carbon | -1.200
NCC(Cl)CC1CCC1 + [H][H] → CCCCCC(Cl)CN: opening of the four-membered ring with hydrogen | -1.467
CSc1cnc(Cc2ccccc2)cn1 + ClCl → ClCSc1cnc(Cc2ccccc2)cn1 + Cl: chlorination of a saturated carbon | -1.115
CC(=O)NN1CC(C(=O)O)CC1=O + C → CC + O=CNN1CC(C(=O)O)CC1=O: exchange of groups with methane | 0.431
ClC1C=CC(C2CC2)C=C1 + Br → ClC1C=CC(C2CC2)CC1Br: addition of hydrogen bromide to the C=C bond | -0.717